**Computed electron affinities of radicals (isolated molecules, 298.15 K, machine-learned potential, ±0.4 kcal/mol)**

| radical | anion | electron affinity (kcal/mol) |
| --- | --- | --- |
| [NH]CC1CC(=O)N1 | [NH-]CC1CC(=O)N1 | 31.1 |
| NCC1[CH]C(=O)N1 | NCC1[CH-]C(=O)N1 | 44.8 |
| NCC1CC(=O)[N]1 | NCC1CC(=O)[N-]1 | 67.3 |
| CSC(=O)C([NH])=O | CSC(=O)C([NH-])=O | 80.4 |